Calculated conformers (gas phase, atoms numbered as in the SMILES, hydrogens last, from a machine-learned potential, ±0.1 kcal/mol)

**CCCC(=O)OCNC(C)=O**

conformer,shape,relative energy (kcal/mol)
1,C1-C2-C3-C4 69°; C2-C3-C4-O5 22°; C3-C4-O6-C7 -178°; C4-O6-C7-N8 68°; O6-C7-N8-C9 93°,0.00
2,C1-C2-C3-C4 -58°; C2-C3-C4-O5 122°; C3-C4-O6-C7 177°; C4-O6-C7-N8 -67°; O6-C7-N8-C9 -86°,0.03
3,C1-C2-C3-C4 -179°; C2-C3-C4-O5 90°; C3-C4-O6-C7 177°; C4-O6-C7-N8 -68°; O6-C7-N8-C9 -92°,0.44
4,C1-C2-C3-C4 57°; C2-C3-C4-O5 -116°; C3-C4-O6-C7 -174°; C4-O6-C7-N8 70°; O6-C7-N8-C9 71°,1.88
5,C1-C2-C3-C4 68°; C2-C3-C4-O5 20°; C3-C4-O6-C7 -175°; C4-O6-C7-N8 178°; O6-C7-N8-C9 -86°,2.74

**CCCC(=O)OCOC(F)(F)F**

conformer,shape,relative energy (kcal/mol)
1,C1-C2-C3-C4 -69°; C2-C3-C4-O5 -16°; C3-C4-O6-C7 176°; C4-O6-C7-O8 -81°; O6-C7-O8-C9 -85°,0.00
2,C1-C2-C3-C4 59°; C2-C3-C4-O5 -118°; C3-C4-O6-C7 -174°; C4-O6-C7-O8 81°; O6-C7-O8-C9 81°,0.00
3,C1-C2-C3-C4 179°; C2-C3-C4-O5 -3°; C3-C4-O6-C7 176°; C4-O6-C7-O8 -83°; O6-C7-O8-C9 -86°,0.08
4,C1-C2-C3-C4 63°; C2-C3-C4-O5 58°; C3-C4-O6-C7 176°; C4-O6-C7-O8 -80°; O6-C7-O8-C9 -78°,0.36
5,C1-C2-C3-C4 180°; C2-C3-C4-O5 94°; C3-C4-O6-C7 173°; C4-O6-C7-O8 -82°; O6-C7-O8-C9 -77°,0.45

**CCCC(=O)OC[N+](=O)[O-]**

conformer,shape,relative energy (kcal/mol)
1,C1-C2-C3-C4 -69°; C2-C3-C4-O5 -15°; C3-C4-O6-C7 173°; C4-O6-C7-N8 -79°; O6-C7-N8-O9 -177°,0.00
2,C1-C2-C3-C4 -70°; C2-C3-C4-O5 -19°; C3-C4-O6-C7 -177°; C4-O6-C7-N8 79°; O6-C7-N8-O9 176°,0.03
3,C1-C2-C3-C4 64°; C2-C3-C4-O5 -105°; C3-C4-O6-C7 -174°; C4-O6-C7-N8 80°; O6-C7-N8-O9 177°,0.09
4,C1-C2-C3-C4 -179°; C2-C3-C4-O5 -2°; C3-C4-O6-C7 175°; C4-O6-C7-N8 -79°; O6-C7-N8-O9 -177°,0.10
5,C1-C2-C3-C4 179°; C2-C3-C4-O5 -101°; C3-C4-O6-C7 178°; C4-O6-C7-N8 -80°; O6-C7-N8-O9 4°,0.93

**CCCC(=O)OCc1ccc(C(F)(F)F)cc1**

conformer,shape,relative energy (kcal/mol)
1,C1-C2-C3-C4 56°; C2-C3-C4-O5 -116°; C3-C4-O6-C7 -171°; C4-O6-C7-C8 81°; O6-C7-C8-C9 -100°,0.00
2,C1-C2-C3-C4 68°; C2-C3-C4-O5 26°; C3-C4-O6-C7 -179°; C4-O6-C7-C8 -83°; O6-C7-C8-C9 -78°,0.12
3,C1-C2-C3-C4 69°; C2-C3-C4-O5 24°; C3-C4-O6-C7 -174°; C4-O6-C7-C8 84°; O6-C7-C8-C9 81°,0.18
4,C1-C2-C3-C4 -179°; C2-C3-C4-O5 9°; C3-C4-O6-C7 -177°; C4-O6-C7-C8 85°; O6-C7-C8-C9 -95°,0.33
5,C1-C2-C3-C4 178°; C2-C3-C4-O5 0°; C3-C4-O6-C7 177°; C4-O6-C7-C8 -83°; O6-C7-C8-C9 99°,0.34

**CCCC(=O)OCc1ccccc1**

conformer,shape,relative energy (kcal/mol)
1,C1-C2-C3-C4 56°; C2-C3-C4-O5 -118°; C3-C4-O6-C7 -172°; C4-O6-C7-C8 82°; O6-C7-C8-C9 -99°,0.00
2,C1-C2-C3-C4 -63°; C2-C3-C4-O5 -60°; C3-C4-O6-C7 -174°; C4-O6-C7-C8 85°; O6-C7-C8-C9 -95°,0.07
3,C1-C2-C3-C4 67°; C2-C3-C4-O5 20°; C3-C4-O6-C7 179°; C4-O6-C7-C8 -86°; O6-C7-C8-C9 96°,0.15
4,C1-C2-C3-C4 69°; C2-C3-C4-O5 24°; C3-C4-O6-C7 -174°; C4-O6-C7-C8 85°; O6-C7-C8-C9 -96°,0.20
5,C1-C2-C3-C4 179°; C2-C3-C4-O5 -10°; C3-C4-O6-C7 176°; C4-O6-C7-C8 -84°; O6-C7-C8-C9 -80°,0.36

**CCCOC(=O)CC**

conformer,shape,relative energy (kcal/mol)
1,C1-C2-C3-O4 64°; C2-C3-O4-C5 -178°; C3-O4-C5-O6 0°; O4-C5-C7-C8 179°,0.00
2,C1-C2-C3-O4 -178°; C2-C3-O4-C5 -84°; C3-O4-C5-O6 -2°; O4-C5-C7-C8 180°,0.09
3,C1-C2-C3-O4 179°; C2-C3-O4-C5 179°; C3-O4-C5-O6 0°; O4-C5-C7-C8 -179°,0.12
4,C1-C2-C3-O4 -60°; C2-C3-O4-C5 -84°; C3-O4-C5-O6 -1°; O4-C5-C7-C8 -180°,0.17